Relaxed molecules: computed positions (Å); atoms in no particular order

atom x y z
C1 0.835 -1.010 -0.190
O2 -2.093 2.059 -0.411
O3 1.156 -0.669 1.079
N4 0.366 0.390 1.454
C5 -1.373 1.768 0.512
C6 -0.144 -0.207 -0.672
H7 -0.614 -0.220 -1.637
H8 -1.391 2.303 1.472
C9 1.545 -2.096 -0.768
C10 -0.399 0.660 0.422
N11 2.110 -2.977 -1.261

SMILES: N#Cc1cc(C=O)no1

atom x y z
H1 1.068 -0.950 2.022
O2 0.902 -1.591 1.328
H3 0.510 -1.994 -1.242
C4 0.195 2.402 0.628
H5 0.300 3.122 -1.416
C6 -0.370 -2.069 -0.605
H7 0.292 3.224 1.312
H8 -1.256 -1.817 -1.184
H9 -0.017 0.460 -1.996
O10 0.032 1.173 1.191
C11 -0.067 0.275 0.167
H12 -1.123 -1.218 1.212
H13 -0.456 -3.094 -0.255
C14 0.194 2.308 -0.722
C15 -0.228 -1.146 0.584
C16 0.026 0.917 -1.024

SMILES: C[C@@H](O)c1ccco1

atom x y z
H1 2.342 1.301 1.574
C2 -1.066 -0.550 0.370
H3 0.756 0.998 2.294
F4 -4.273 1.199 -1.516
H5 -0.076 -1.234 2.132
C6 -2.186 0.135 -1.667
C7 -1.106 -0.455 -1.024
H8 2.997 1.241 -0.597
C9 -3.227 0.626 -0.897
H10 -4.057 0.949 1.043
H11 5.024 -0.414 -1.775
H12 -2.111 -0.108 2.187
H13 0.314 -2.167 0.692
C14 0.130 -1.158 1.063
C15 -2.132 -0.042 1.107
H16 -0.283 -0.834 -1.613
C17 2.107 -0.659 -0.234
C18 2.916 0.202 -0.881
C19 -3.226 0.550 0.481
N20 1.358 -0.398 0.887
H21 2.039 -1.681 -0.589
C22 1.327 0.964 1.369
S23 3.798 -0.328 -2.311
H24 -2.231 0.217 -2.743
H25 0.868 1.651 0.649

SMILES: CN(/C=C/S)Cc1ccc(F)cc1

atom x y z
C1 -0.295 -0.335 -2.795
H2 1.626 1.710 -2.538
C3 0.563 1.910 -2.367
O4 -0.647 -2.782 2.403
H5 -1.486 -0.354 3.468
H6 0.481 2.730 -1.659
S7 0.319 -1.722 2.753
C8 -0.500 -0.573 3.867
C9 0.204 0.388 -0.562
H10 0.659 -0.804 -3.062
H11 -0.958 -1.095 -2.392
H12 -0.751 0.064 -3.699
C13 -0.199 -0.799 0.134
H14 0.096 2.195 -3.307
H15 -0.784 -1.638 -0.193
H16 0.107 0.327 3.946
N17 0.934 1.180 0.198
H18 -0.573 -1.071 4.831
N19 -0.131 0.747 -1.844
C20 0.330 -0.614 1.361
O21 1.004 0.536 1.453

SMILES: CN(C)c1cc([S@@](C)=O)on1